## Enthalpies of homolysis, calculated (gas phase, 298.15 K, some bonds left out, ±2 kJ/mol)

### COOC1CCCC1[N+](=O)[O-]

{"bond": "O-O", "radicals_formed": "C[O] + [O]C1CCCC1[N+](=O)[O-]", "enthalpy_of_homolysis_kj_per_mol": 167}
{"bond": "C-N", "radicals_formed": "COOC1[CH]CCC1 + O=[N+][O-]", "enthalpy_of_homolysis_kj_per_mol": 252}
{"bond": "C-O", "radicals_formed": "CO[O] + O=[N+]([O-])C1[CH]CCC1", "enthalpy_of_homolysis_kj_per_mol": 283}
{"bond": "C-O", "radicals_formed": "[CH3] + [O]OC1CCCC1[N+](=O)[O-]", "enthalpy_of_homolysis_kj_per_mol": 287}
{"bond": "C-H", "radicals_formed": "COOC1CCC[C]1[N+](=O)[O-] + [H]", "enthalpy_of_homolysis_kj_per_mol": 398}
{"bond": "C-H", "radicals_formed": "COOC1CC[CH]C1[N+](=O)[O-] + [H]", "enthalpy_of_homolysis_kj_per_mol": 408}
{"bond": "C-H", "radicals_formed": "COOC1C[CH]CC1[N+](=O)[O-] + [H]", "enthalpy_of_homolysis_kj_per_mol": 410}
{"bond": "C-H", "radicals_formed": "COOC1[CH]CCC1[N+](=O)[O-] + [H]", "enthalpy_of_homolysis_kj_per_mol": 413}

### O=C(O)Cc1ccc(C2CC2)cc1

{"bond": "C-C", "radicals_formed": "O=[C]O + [CH2]c1ccc(C2CC2)cc1", "enthalpy_of_homolysis_kj_per_mol": 331}
{"bond": "C-H", "radicals_formed": "O=C(O)[CH]c1ccc(C2CC2)cc1 + [H]", "enthalpy_of_homolysis_kj_per_mol": 347}
{"bond": "C-H", "radicals_formed": "O=C(O)Cc1ccc([C]2CC2)cc1 + [H]", "enthalpy_of_homolysis_kj_per_mol": 408}
{"bond": "C-C", "radicals_formed": "[CH2]C(=O)O + [c]1ccc(C2CC2)cc1", "enthalpy_of_homolysis_kj_per_mol": 412}
{"bond": "C-H", "radicals_formed": "O=C(O)Cc1ccc(C2[CH]C2)cc1 + [H]", "enthalpy_of_homolysis_kj_per_mol": 453}
{"bond": "C-O", "radicals_formed": "O=[C]Cc1ccc(C2CC2)cc1 + [OH]", "enthalpy_of_homolysis_kj_per_mol": 455}
{"bond": "O-H", "radicals_formed": "[O]C(=O)Cc1ccc(C2CC2)cc1 + [H]", "enthalpy_of_homolysis_kj_per_mol": 456}
{"bond": "C-H", "radicals_formed": "O=C(O)Cc1c[c]c(C2CC2)cc1 + [H]", "enthalpy_of_homolysis_kj_per_mol": 470}
{"bond": "C-C", "radicals_formed": "O=C(O)Cc1cc[c]cc1 + [CH]1CC1", "enthalpy_of_homolysis_kj_per_mol": 472}
{"bond": "C-H", "radicals_formed": "O=C(O)Cc1[c]cc(C2CC2)cc1 + [H]", "enthalpy_of_homolysis_kj_per_mol": 473}

### CC(=O)Nc1ccc(C(=O)O)o1

{"bond": "C-N", "radicals_formed": "C[C]=O + [NH]c1ccc(C(=O)O)o1", "enthalpy_of_homolysis_kj_per_mol": 305}
{"bond": "N-H", "radicals_formed": "CC(=O)[N]c1ccc(C(=O)O)o1 + [H]", "enthalpy_of_homolysis_kj_per_mol": 369}
{"bond": "C-C", "radicals_formed": "[CH3] + O=[C]Nc1ccc(C(=O)O)o1", "enthalpy_of_homolysis_kj_per_mol": 377}
{"bond": "C-H", "radicals_formed": "[CH2]C(=O)Nc1ccc(C(=O)O)o1 + [H]", "enthalpy_of_homolysis_kj_per_mol": 409}
{"bond": "C-O", "radicals_formed": "CC(=O)Nc1ccc([C]=O)o1 + [OH]", "enthalpy_of_homolysis_kj_per_mol": 452}
{"bond": "O-H", "radicals_formed": "CC(=O)Nc1ccc(C([O])=O)o1 + [H]", "enthalpy_of_homolysis_kj_per_mol": 462}
{"bond": "C-C", "radicals_formed": "CC(=O)Nc1cc[c]o1 + O=[C]O", "enthalpy_of_homolysis_kj_per_mol": 482}
{"bond": "C-N", "radicals_formed": "CC([NH])=O + O=C(O)c1cc[c]o1", "enthalpy_of_homolysis_kj_per_mol": 497}
{"bond": "C-H", "radicals_formed": "CC(=O)Nc1c[c]c(C(=O)O)o1 + [H]", "enthalpy_of_homolysis_kj_per_mol": 505}
{"bond": "C-H", "radicals_formed": "CC(=O)Nc1[c]cc(C(=O)O)o1 + [H]", "enthalpy_of_homolysis_kj_per_mol": 510}